**Computed conformers (isolated molecules, atoms numbered as in the SMILES, hydrogens last, ±0.4 kJ/mol)**

C1CC[C@@]23NCCC[C@H]2NCC[C@@H]3CSC1:

conformer  shape                    ΔE (kJ/mol)
1          differs in other angles  0.00
2          differs in other angles  18.34
3          differs in other angles  19.35
4          differs in other angles  28.33
5          differs in other angles  31.72

COc1ncncc1S(=O)(=O)c1nc(C)n[nH]1:

conformer  shape                                                ΔE (kJ/mol)
1          C1-O2-C3-N4 0°; C7-C8-S9-O10 -6°; C8-S9-C12-N13 60°  0.00
2          C1-O2-C3-N4 0°; C7-C8-S9-O10 -8°; C8-S9-C12-N13 57°  0.03

CC(=O)O[C@@H]1COC(=O)[C@@H]1C(F)F:

conformer  shape                                                      ΔE (kJ/mol)
1          C1-C2-O4-C5 -178°; C2-O4-C5-C6 -81°; C8-C10-C11-F12 -168°  0.00
2          C1-C2-O4-C5 -178°; C2-O4-C5-C6 -168°; C8-C10-C11-F12 -64°  2.96
3          C1-C2-O4-C5 -178°; C2-O4-C5-C6 -80°; C8-C10-C11-F12 -58°   5.30
4          C1-C2-O4-C5 -178°; C2-O4-C5-C6 -71°; C8-C10-C11-F12 173°   8.26
5          C1-C2-O4-C5 -178°; C2-O4-C5-C6 -163°; C8-C10-C11-F12 -52°  8.95

CC(=O)O[C@@H]1COC(=O)[C@H]1C(F)F:

conformer  shape                                                       ΔE (kJ/mol)
1          C1-C2-O4-C5 -179°; C2-O4-C5-C6 -76°; C8-C10-C11-F12 -178°   0.00
2          C1-C2-O4-C5 -180°; C2-O4-C5-C6 -170°; C8-C10-C11-F12 -179°  4.47
3          C1-C2-O4-C5 -180°; C2-O4-C5-C6 -172°; C8-C10-C11-F12 -60°   7.93
4          C1-C2-O4-C5 -179°; C2-O4-C5-C6 61°; C8-C10-C11-F12 65°      9.28
5          C1-C2-O4-C5 180°; C2-O4-C5-C6 -77°; C8-C10-C11-F12 -62°     11.13

COC[C@@H](CC1CC1)N=O:

conformer  shape                                                                                      ΔE (kJ/mol)
1          C1-O2-C3-C4 175°; O2-C3-C4-C5 176°; C3-C4-C5-C6 -70°; C4-C5-C6-C7 -79°; C3-C4-N9-O10 137°  0.00
2          C1-O2-C3-C4 179°; O2-C3-C4-C5 62°; C3-C4-C5-C6 -175°; C4-C5-C6-C7 -86°; C3-C4-N9-O10 121°  0.80
3          C1-O2-C3-C4 175°; O2-C3-C4-C5 172°; C3-C4-C5-C6 54°; C4-C5-C6-C7 -160°; C3-C4-N9-O10 133°  1.50
4          C1-O2-C3-C4 -178°; O2-C3-C4-C5 61°; C3-C4-C5-C6 54°; C4-C5-C6-C7 -159°; C3-C4-N9-O10 125°  1.65
5          C1-O2-C3-C4 -180°; O2-C3-C4-C5 66°; C3-C4-C5-C6 -169°; C4-C5-C6-C7 152°; C3-C4-N9-O10 -6°  2.03

C=C[C@@H](F)OC(=O)CCC(=O)O:

conformer  shape                                                                                      ΔE (kJ/mol)
1          C1-C2-C3-F4 119°; C2-C3-O5-C6 158°; C3-O5-C6-O7 -2°; O5-C6-C8-C9 165°; C6-C8-C9-C10 -66°   0.00
2          C1-C2-C3-F4 -134°; C2-C3-O5-C6 155°; C3-O5-C6-O7 -3°; O5-C6-C8-C9 160°; C6-C8-C9-C10 -66°  1.94
3          C1-C2-C3-F4 118°; C2-C3-O5-C6 157°; C3-O5-C6-O7 -5°; O5-C6-C8-C9 173°; C6-C8-C9-C10 176°   4.15
4          C1-C2-C3-F4 122°; C2-C3-O5-C6 156°; C3-O5-C6-O7 1°; O5-C6-C8-C9 30°; C6-C8-C9-C10 59°      5.22
5          C1-C2-C3-F4 6°; C2-C3-O5-C6 158°; C3-O5-C6-O7 -4°; O5-C6-C8-C9 -177°; C6-C8-C9-C10 -176°   5.46